# Computed geometry and vibrations (gas phase, Å, at the energy minimum)

## CS(=O)(=O)c1nnc(NC(=O)Nc2ccnnc2)c(Br)n1, C9H8BrN7O3S

Vibrational wavenumbers, cm⁻¹: 20, 28, 30, 51, 57, 84, 109, 116, 127, 138, 186, 208, 229, 238, 248, 281, 333, 335, 344, 386, 389, 430, 448, 461, 514, 529, 552, 569, 597, 657, 669, 672, 733, 737, 756, 768, 772, 797, 818, 877, 889, 911, 928, 979, 980, 996, 1000, 1032, 1068, 1115, 1118, 1149, 1190, 1195, 1257, 1303, 1305, 1316, 1336, 1359, 1390, 1395, 1396, 1453, 1457, 1484, 1518, 1551, 1585, 1595, 1627, 1651, 1794, 3069, 3163, 3173, 3194, 3196, 3259, 3430, 3585
Zero-point energy: 507 kJ/mol
Entropy at 298.15 K (vibrations below 60 cm^-1 counted as 60): 604.0 J/(mol K)
Rotational constants (GHz): 0.315, 0.119, 0.088

29
C9H8BrN7O3S
O 4.330 -3.349 -0.010
N 1.798 -2.631 1.591
C 2.441 -1.762 0.783
C -2.398 1.795 -0.807
O -3.497 -0.210 0.968
C -2.327 -0.159 0.664
Br -0.457 -3.577 2.828
N -2.087 3.664 -2.293
C 0.531 -2.423 1.726
O 4.777 -1.829 1.903
H -0.550 2.457 -1.717
C -4.171 3.190 -1.476
S 4.201 -2.073 0.619
N -1.743 0.749 -0.157
H -5.213 3.479 -1.465
C -0.117 -1.337 1.052
N 0.601 -0.539 0.279
H -4.428 1.507 -0.140
C -1.615 2.633 -1.614
H -1.949 -1.776 1.806
H -0.743 0.644 -0.305
N -1.456 -1.132 1.206
H 4.538 0.154 -0.067
H 5.799 -0.996 -0.604
H 4.222 -0.947 -1.448
N 1.918 -0.753 0.138
C 4.730 -0.823 -0.498
N -3.389 3.955 -2.229
C -3.745 2.089 -0.733

## C=CN1C[C@H](Cl)CC1=O, C6H8ClNO

Vibrational wavenumbers, cm⁻¹: 71, 97, 153, 205, 230, 338, 341, 412, 555, 570, 634, 666, 707, 720, 821, 861, 912, 962, 1014, 1027, 1048, 1051, 1090, 1182, 1223, 1267, 1290, 1307, 1313, 1330, 1377, 1422, 1462, 1470, 1522, 1691, 1793, 3018, 3059, 3108, 3147, 3157, 3173, 3216, 3269
Zero-point energy: 355 kJ/mol
Entropy at 298.15 K (vibrations below 60 cm^-1 counted as 60): 383.4 J/(mol K)
Rotational constants (GHz): 2.052, 1.077, 0.828

17
C6H8ClNO
H 2.048 -1.686 1.210
C -1.436 1.452 -1.839
H 0.120 -0.371 2.706
C -0.511 0.495 -1.734
O 1.308 -1.652 -1.427
C 0.830 -1.082 -0.474
N -0.035 -0.011 -0.533
C 0.534 -0.178 1.723
H -0.051 0.026 -2.592
C -0.484 0.442 0.766
H -0.487 1.528 0.823
H -1.492 0.074 0.980
C 1.020 -1.419 0.992
H -1.741 1.788 -2.816
Cl 1.898 0.957 1.969
H 0.380 -2.273 1.224
H -1.900 1.910 -0.978

## CC(C)/C=C\COc1ccccc1, C12H16O

Vibrational wavenumbers, cm⁻¹: 27, 42, 60, 74, 162, 186, 230, 239, 254, 288, 322, 364, 405, 421, 448, 514, 540, 557, 618, 645, 702, 756, 763, 802, 830, 835, 897, 932, 947, 975, 976, 995, 996, 1012, 1015, 1043, 1046, 1076, 1105, 1137, 1170, 1184, 1194, 1199, 1256, 1277, 1298, 1327, 1346, 1346, 1359, 1393, 1401, 1419, 1448, 1490, 1494, 1497, 1509, 1511, 1517, 1533, 1636, 1651, 1714, 3029, 3031, 3043, 3058, 3102, 3102, 3108, 3113, 3117, 3124, 3163, 3181, 3188, 3203, 3211, 3233
Zero-point energy: 660 kJ/mol
Entropy at 298.15 K (vibrations below 60 cm^-1 counted as 60): 472.3 J/(mol K)
Rotational constants (GHz): 1.513, 0.432, 0.356

29
C12H16O
C 1.564 -0.205 -1.183
H -1.315 -3.833 2.785
C 1.556 0.999 -0.293
H -0.495 4.089 -1.450
H 1.027 -4.596 2.476
C 1.048 -1.950 0.364
H 0.773 2.760 0.474
H -1.630 3.215 -2.480
H -0.851 1.062 -1.504
C 1.508 -3.062 1.071
C 0.603 1.930 -0.208
C -0.676 3.141 -1.959
H 0.609 -0.364 -1.686
C -0.262 -1.512 0.536
C 0.661 -3.735 1.936
C -0.655 -3.308 2.111
H 2.444 1.103 0.320
H -0.634 -0.645 0.015
H -1.734 3.100 0.589
H 2.530 -3.382 0.922
H 2.330 -0.093 -1.949
C -1.852 2.168 0.034
C -1.104 -2.200 1.409
H 0.112 3.001 -2.698
H -2.120 -1.853 1.537
H -1.888 1.352 0.755
O 1.954 -1.380 -0.479
C -0.698 1.991 -0.952
H -2.806 2.208 -0.492

## CNc1nc(C)c(F)[nH]1, C5H8FN3

Vibrational wavenumbers, cm⁻¹: 86, 133, 158, 182, 218, 246, 250, 320, 371, 392, 541, 574, 633, 645, 694, 744, 825, 986, 1028, 1069, 1105, 1156, 1178, 1197, 1229, 1300, 1401, 1427, 1460, 1479, 1488, 1494, 1504, 1519, 1543, 1633, 1728, 3036, 3045, 3112, 3118, 3133, 3155, 3575, 3676
Zero-point energy: 358 kJ/mol
Entropy at 298.15 K (vibrations below 60 cm^-1 counted as 60): 389.7 J/(mol K)
Rotational constants (GHz): 3.243, 1.130, 0.848

17
C5H8FN3
C -0.730 1.663 0.401
N 0.725 -0.546 -1.894
H 0.306 -2.506 -1.340
C 1.159 -1.918 -1.664
H 1.425 0.006 -2.365
H 1.531 -2.319 -2.603
C -0.982 0.339 2.586
C -0.599 0.561 1.168
N -0.195 1.401 -0.843
C 0.217 0.097 -0.779
N 0.016 -0.431 0.396
H -1.417 1.241 3.010
F -1.218 2.873 0.654
H -0.113 0.060 3.180
H -1.710 -0.467 2.664
H -0.346 1.942 -1.674
H 1.931 -1.996 -0.897

## C#Cc1ccc(N)nc1, C7H6N2

Vibrational wavenumbers, cm⁻¹: 99, 140, 233, 371, 398, 409, 437, 459, 512, 521, 564, 607, 657, 669, 733, 771, 838, 870, 960, 984, 1038, 1080, 1158, 1235, 1285, 1341, 1351, 1424, 1533, 1607, 1637, 1664, 2165, 3183, 3190, 3208, 3464, 3587, 3707
Zero-point energy: 300 kJ/mol
Entropy at 298.15 K (vibrations below 60 cm^-1 counted as 60): 359.0 J/(mol K)
Rotational constants (GHz): 5.791, 1.017, 0.866

15
C7H6N2
C -0.234 -1.098 0.132
C -1.263 -0.182 0.342
H 1.835 -1.256 -0.446
H -0.777 -4.716 0.648
C 0.051 1.606 -0.198
N 0.132 2.966 -0.396
N -1.135 1.136 0.189
C -0.442 -2.495 0.329
H 1.041 3.383 -0.314
C 1.155 0.773 -0.442
H -0.613 3.486 0.034
H 2.098 1.195 -0.761
C -0.619 -3.678 0.498
H -2.236 -0.534 0.656
C 1.007 -0.585 -0.271

## CC(C)c1ccnc(NS(=O)(=O)[C@H]2CC[C@H](C(C)(C)C)NC2)c1, C17H29N3O2S

Vibrational wavenumbers, cm⁻¹: 9, 16, 21, 30, 52, 65, 89, 123, 129, 150, 195, 204, 209, 220, 229, 248, 256, 265, 271, 276, 290, 296, 311, 330, 336, 344, 354, 393, 397, 408, 441, 444, 461, 476, 484, 506, 542, 550, 552, 581, 623, 660, 676, 739, 768, 776, 788, 812, 849, 858, 880, 903, 911, 933, 935, 943, 949, 953, 958, 962, 976, 984, 986, 996, 1013, 1039, 1045, 1053, 1097, 1104, 1125, 1127, 1136, 1136, 1162, 1164, 1178, 1209, 1220, 1237, 1241, 1261, 1268, 1275, 1280, 1288, 1312, 1314, 1328, 1340, 1347, 1365, 1379, 1382, 1387, 1390, 1400, 1403, 1404, 1420, 1423, 1430, 1436, 1460, 1482, 1487, 1491, 1493, 1495, 1496, 1499, 1502, 1511, 1512, 1516, 1518, 1525, 1529, 1534, 1610, 1656, 2890, 2939, 3022, 3028, 3029, 3033, 3034, 3038, 3040, 3051, 3053, 3097, 3100, 3101, 3103, 3105, 3106, 3107, 3110, 3114, 3116, 3119, 3121, 3123, 3175, 3194, 3239, 3548, 3562
Zero-point energy: 1191 kJ/mol
Entropy at 298.15 K (vibrations below 60 cm^-1 counted as 60): 670.9 J/(mol K)
Rotational constants (GHz): 0.326, 0.152, 0.127

52
C17H29N3O2S
H -2.172 -3.246 -1.094
H -3.612 0.383 1.346
H -1.792 2.196 -1.106
C 3.663 0.470 0.384
C 4.656 0.144 -0.705
O -0.805 4.276 0.412
H 0.402 2.863 2.139
H 2.794 2.221 -0.546
H -1.691 -1.100 1.032
H -5.179 -2.335 -1.116
H -2.034 -3.440 0.657
H -1.346 1.195 1.735
H -4.915 -1.132 1.481
H 0.233 0.190 -0.000
C 3.582 -0.337 1.523
H -4.805 -0.607 -1.032
N -2.987 0.507 0.562
H -3.601 -2.064 2.223
H 5.463 2.155 -0.876
H -4.878 -2.875 1.315
C -2.365 -0.773 0.218
N 0.908 2.773 1.267
H 2.575 -0.639 3.396
H 4.255 -1.174 1.654
C -4.249 -1.985 1.347
H 4.783 -1.218 -2.387
C -2.005 1.524 0.916
H 3.170 -0.548 -2.117
H -3.854 -1.676 -2.068
H 5.537 -0.278 -0.215
H 0.128 0.728 -1.675
C 1.843 1.716 1.304
H -1.001 -1.470 -1.307
C -4.370 -1.603 -1.111
H 5.884 1.074 -2.208
C -2.727 -3.223 -0.158
H 3.784 -1.821 -1.059
S -0.028 3.165 -0.031
C 4.064 -0.931 -1.621
N 1.763 0.960 2.394
H -3.465 -4.024 -0.194
O 0.827 3.260 -1.169
C -3.428 -1.881 0.059
C 5.091 1.357 -1.516
H -2.149 -0.245 -1.850
H 4.266 1.753 -2.108
C -1.150 1.808 -0.310
C 2.643 -0.044 2.494
H -2.526 2.427 1.229
C -1.505 -0.547 -1.022
C -0.456 0.534 -0.776
C 2.781 1.537 0.287